## Calculated reaction thermochemistry (isolated molecules, 298.15 K, ±3 kJ/mol)

reaction                                                                    type                                ΔH (kJ/mol)  ΔG (kJ/mol)  log10 K
N=CCc1ccncc1 + chlorine (ClCl) ⇌ N=CC(Cl)c1ccncc1 + hydrogen chloride (Cl)  chlorination of a saturated carbon  -114         -111         19.4
N=CCc1ccncc1 + chlorine (ClCl) ⇌ N=CCc1ccnc(Cl)c1 + hydrogen chloride (Cl)  chlorination of the aromatic ring   -129         -127         22.2